Isomers of C13H20N4S (computed, isolated molecules, 298.15 K, ±3 kJ/mol):

isomer,enthalpy above the lowest of these (kJ/mol)
c1ccc(NC[C@H]2NC[C@H]3CCSC[C@H]3N2)nc1,0
CS[C@]12CC[C@@H](Nc3cnccn3)C[C@H]1CCN2,19
C(=C\[C@H]1CCC[C@H]2CSC[C@H]21)/CCc1nn[nH]n1,121
CN(C)[C@H]1CCSCC[C@H]1/N=N/c1cccnc1,206